Calculated enthalpies of isomers (isolated molecules, 298.15 K)

C13H11N3O3S (±4 kJ/mol)

isomer	ΔH relative to the lowest isomer listed (kJ/mol)
COC(=O)Cc1c(S)ncnc1C(=O)c1ccncc1	0.0
CS(=O)(=O)c1ccc(C=O)c(/C=N/c2ncccn2)c1	100.1
CS(=O)(=O)c1ccc2cccc(Oc3cn[nH]n3)c2c1	120.3
O=[N+]([O-])[C@H]1Oc2ccccc2C[C@@H]1/C=C\c1cnsn1	301.1

C9H12N6O (±3 kJ/mol)

isomer	ΔH relative to the lowest isomer listed (kJ/mol)
CC(=O)Nc1ccnc(NNCN)c1C#N	0.0
C[C@H](c1nccc(CCO)n1)n1ncnn1	74.7
COc1cc(NCCc2nnn[nH]2)ccn1	89.9
CN(c1nn[nH]n1)c1ncccc1CCO	106.2
CO/C(=C/[C@H](N)c1cc[nH]n1)c1cnn[nH]1	175.2

C14H26N2O (±1.1 kJ/mol)

isomer	ΔH relative to the lowest isomer listed (kJ/mol)
O/N=C/[C@H]1CCCC[C@@H]1CNC1CCCCC1	0.0
O/N=C\[C@H]1CCCC[C@@H]1CNC1CCCCC1	11.0
O/N=C/[C@H]1CCCC[C@H]1CNC1CCCCC1	12.8
O/N=C\[C@H]1CCCC[C@H]1CNC1CCCCC1	32.5

C11H10F2O (±3 kJ/mol)

isomer	ΔH relative to the lowest isomer listed (kJ/mol)
O=C1[C@@H](F)CC[C@H]1c1ccc(F)cc1	0.0
O=C(/C=C/c1ccccc1)CC(F)F	4.9
O=C[C@H](/C=C/c1ccccc1)C(F)F	45.2
O=C[C@H](/C=C/C(F)F)c1ccccc1	51.0
O=C(/C=C/CF)Cc1ccc(F)cc1	51.6
FC(F)/C=C/C=C\Oc1ccccc1	96.0
C=CO[C@H](F)/C=C/c1ccc(F)cc1	108.3
C=C[C@H](F)O/C=C\c1ccc(F)cc1	112.2
FC(F)/C=C/c1cccc([C@H]2CO2)c1	124.8
FC(F)/C=C/C=C/C=C/c1ccco1	145.9
COc1ccc(C=C=CC(F)F)cc1	155.6